Reaction energies (calculated, isolated molecules, 298.15 K, ±3 kJ/mol):

reaction: reaction enthalpy (kJ/mol)
- N#CCCC(N=O)Oc1ccc(Cl)cc1 + Cl → N#CCCC(N=O)Oc1ccccc1 + ClCl: 117.0
- NC(=O)CCC(N=O)Oc1ccccc1 → N#CCCC(N=O)Oc1ccccc1 + O: 72.2
- N#CCCC(N=O)Oc1cccc([N+](=O)[O-])c1 + O → N#CCCC(N=O)Oc1ccccc1 + O[N+](=O)[O-]: 118.5
- N#CCCC(N=O)Oc1cccc(Cl)c1 + Cl → N#CCCC(N=O)Oc1ccccc1 + ClCl: 120.8
- N#CCCC(Cl)N=O + Cl → N#CCCCN=O + ClCl: 116.0
- NC(=O)CCCN=O → N#CCCCN=O + O: 76.5
- CC#N + CCCN=O → N#CCCCN=O + C: -4.6
- CCCC#N + CN=O → N#CCCCN=O + C: -10.3
- CC#N + CCN=O → N#CCCN=O + C: 1.5
- NC(=O)CCN=O → N#CCCN=O + O: 81.3
- N#CCC(Cl)N=O + Cl → N#CCCN=O + ClCl: 106.9
- CCC#N + CN=O → N#CCCN=O + C: -8.3
- NC(=O)c1ccc(CCN=O)cc1 → N#Cc1ccc(CCN=O)cc1 + O: 73.6
- N#Cc1ccc(CC(Cl)N=O)cc1 + Cl → N#Cc1ccc(CCN=O)cc1 + ClCl: 119.0
- N#Cc1ccc(CCN=O)cc1Cl + Cl → N#Cc1ccc(CCN=O)cc1 + ClCl: 113.9
- CCN=O + Cc1ccc(C#N)cc1 → N#Cc1ccc(CCN=O)cc1 + C: -6.0
- NC(=O)C(Cc1ccccc1Cl)N=O + Cl → NC(=O)C(Cc1ccccc1)N=O + ClCl: 125.5
- CC(N)=O + O=NCCc1ccccc1 → NC(=O)C(Cc1ccccc1)N=O + C: -14.5
- NC(=O)C(Cc1cccc([N+](=O)[O-])c1)N=O + O → NC(=O)C(Cc1ccccc1)N=O + O[N+](=O)[O-]: 126.0
- NC(=O)C(N=O)C(Cl)c1ccccc1 + Cl → NC(=O)C(Cc1ccccc1)N=O + ClCl: 113.5
- NC(=O)CC(N=O)C(Cl)CO + Cl → NC(=O)CC(CCO)N=O + ClCl: 113.7
- CCCO + NC(=O)CCN=O → NC(=O)CC(CCO)N=O + C: -27.3
- C=CC(CC(N)=O)N=O + O → NC(=O)CC(CCO)N=O: -46.8
- NC(=O)CC(Cl)(CCO)N=O + Cl → NC(=O)CC(CCO)N=O + ClCl: 114.7